Calculated tautomeric equilibria (gas phase, 298.15 K, ±3 kJ/mol)

{"tautomer_a": "COc1cccc(C(=O)NCC(F)(F)F)c1", "tautomer_b": "COc1cccc(C(O)=NCC(F)(F)F)c1", "delta_h_a_to_b_kj_per_mol": 59, "delta_g_a_to_b_kj_per_mol": 59}
{"tautomer_a": "COc1cccc(C(=O)NCCN)c1", "tautomer_b": "COc1cccc(C(O)=NCCN)c1", "delta_h_a_to_b_kj_per_mol": 44, "delta_g_a_to_b_kj_per_mol": 48}
{"tautomer_a": "COc1cccc(C(=O)NCCO)c1", "tautomer_b": "COc1cccc(C(O)=NCCO)c1", "delta_h_a_to_b_kj_per_mol": 51, "delta_g_a_to_b_kj_per_mol": 51}